Calculated tautomers (gas phase, 298.15 K, machine-learned potential, ±1.5 kJ/mol)

tautomer A: tautomer B | ΔH (A to B) (kJ/mol) | ΔG (A to B) (kJ/mol)
- C1Cc2[nH]nnc2S1: C1Cc2nn[nH]c2S1 | -4.6 | -4.8
- C1Cc2[nH]nnc2S1: C1Cc2n[nH]nc2S1 | -26.1 | -26.1
- CC(=O)NCC=CF: C=C(O)NCC=CF | 103.7 | 107.6
- CC(=O)NCC=CF: CC(O)=NCC=CF | 53.6 | 55.6